Bonds broken and formed (calculated, isolated molecules, 298.15 K, bond dissociation enthalpies in kJ/mol, ±1.9 kJ/mol)

C#CCPCCO + Cl (hydrogen chloride) → C#CC(Cl)PCCO + [H][H] (hydrogen): ΔH 88 kJ/mol
  broken: C-H in C#CCPCCO 367, Cl-H in Cl (hydrogen chloride) 431
  formed: C-Cl in C#CC(Cl)PCCO 275, H-H in [H][H] (hydrogen) 435